Reaction enthalpies from bond strengths (computed, isolated molecules, 298.15 K, bond dissociation enthalpies in kJ/mol, ±3 kJ/mol)

OCc1ccc2cccc(CO)c2c1 + hydrogen peroxide, OO -> OCc1ccc2cccc(O)c2c1 + OCO; broken C-C in OCc1ccc2cccc(CO)c2c1 417, O-O in hydrogen peroxide, OO 210; formed C-O in OCc1ccc2cccc(O)c2c1 469, C-O in OCO 413; ΔH 627 - 882 = -255 kJ/mol